# Calculated geometry (gas phase, Å, at the energy minimum)

## COP(=O)(OC)O[C@H]1CCC[C@H](C(=O)O)C1, C9H17O6P

33
C9H17O6P
C -0.910 -1.296 -3.773
O -0.491 -1.001 -2.433
P 0.079 0.435 -2.143
O -0.732 1.555 -2.610
O 1.522 0.339 -2.766
C 2.303 1.539 -2.832
O 0.349 0.395 -0.598
C -0.614 0.968 0.331
C -1.823 0.057 0.461
C -1.444 -1.296 1.052
C -0.721 -1.135 2.384
C 0.510 -0.231 2.224
C 1.203 -0.067 3.549
O 1.241 0.940 4.209
O 1.785 -1.216 3.956
C 0.120 1.124 1.648
H -0.043 -1.354 -4.427
H -1.408 -2.258 -3.734
H -1.596 -0.530 -4.128
H 3.178 1.305 -3.427
H 1.728 2.335 -3.300
H 2.607 1.839 -1.831
H -0.909 1.938 -0.065
H -2.299 -0.061 -0.513
H -2.542 0.563 1.111
H -0.799 -1.824 0.347
H -2.338 -1.905 1.186
H -0.416 -2.105 2.776
H -1.396 -0.683 3.118
H 1.210 -0.730 1.551
H 2.179 -1.028 4.817
H -0.533 1.642 2.351
H 1.001 1.749 1.507

Rotational constants (GHz): 0.882, 0.260, 0.236

## COP(=O)(OC)O[C@H]1CCC[C@@H](C(=O)O)C1, C9H17O6P

33
C9H17O6P
C -3.424 -1.551 -0.871
O -3.487 -0.677 0.265
P -2.441 0.495 0.345
O -2.332 1.381 -0.802
O -2.879 1.235 1.656
C -3.062 0.508 2.876
O -1.110 -0.292 0.697
C 0.162 0.322 0.383
C 1.152 -0.101 1.447
C 2.536 0.455 1.129
C 3.001 0.025 -0.258
C 1.976 0.442 -1.324
C 2.446 -0.034 -2.672
O 2.072 -1.026 -3.240
O 3.400 0.776 -3.182
C 0.597 -0.118 -1.001
H -4.281 -2.211 -0.800
H -3.473 -0.970 -1.789
H -2.504 -2.130 -0.844
H -3.240 1.247 3.649
H -2.171 -0.070 3.110
H -3.919 -0.155 2.787
H 0.039 1.408 0.400
H 1.183 -1.193 1.475
H 0.810 0.244 2.424
H 3.252 0.123 1.881
H 2.510 1.547 1.176
H 3.110 -1.063 -0.288
H 3.973 0.460 -0.489
H 1.941 1.534 -1.355
H 3.668 0.381 -4.021
H -0.138 0.217 -1.732
H 0.632 -1.209 -1.032

Rotational constants (GHz): 0.856, 0.255, 0.220

## CC(=O)[C@H]1CCC[C@@H](S(C)(=O)=O)C1, C9H16O3S

29
C9H16O3S
C 3.717 0.573 0.556
C 2.344 1.060 0.165
O 2.134 2.230 -0.068
C 1.238 0.022 0.083
C 1.102 -0.770 1.388
C -0.001 -1.814 1.271
C -1.332 -1.182 0.881
C -1.180 -0.392 -0.418
S -2.774 0.325 -0.795
C -2.540 1.177 -2.326
O -3.687 -0.757 -1.038
O -3.079 1.303 0.211
C -0.087 0.665 -0.309
H 3.948 -0.384 0.090
H 4.456 1.318 0.279
H 3.753 0.427 1.636
H 1.542 -0.687 -0.700
H 0.864 -0.074 2.199
H 2.046 -1.253 1.641
H 0.285 -2.556 0.520
H -0.113 -2.347 2.216
H -2.103 -1.942 0.765
H -1.660 -0.497 1.667
H -0.979 -1.078 -1.247
H -3.529 1.529 -2.607
H -2.166 0.481 -3.073
H -1.867 2.017 -2.184
H -0.372 1.401 0.444
H 0.041 1.205 -1.247

Rotational constants (GHz): 1.325, 0.412, 0.346